Computed conformers (isolated molecules, atoms numbered as in the SMILES, hydrogens last, ±0.4 kJ/mol)

C#C[C@H]1S[C@H]2CCCN[C@]2(O[C@](C)(C(C)C)n2ccnc2)S1

{"conformer": "1", "shape": "N9-C10-O11-C12 -48°; C10-O11-C12-C13 -30°; O11-C12-C14-C15 61°; O11-C12-N17-C18 70°", "relative_energy_kj_per_mol": 0.0}
{"conformer": "2", "shape": "N9-C10-O11-C12 -47°; C10-O11-C12-C13 -29°; O11-C12-C14-C15 62°; O11-C12-N17-C18 70°", "relative_energy_kj_per_mol": 0.1}
{"conformer": "3", "shape": "N9-C10-O11-C12 -53°; C10-O11-C12-C13 -150°; O11-C12-C14-C15 -180°; O11-C12-N17-C18 85°", "relative_energy_kj_per_mol": 11.2}
{"conformer": "4", "shape": "N9-C10-O11-C12 -67°; C10-O11-C12-C13 21°; O11-C12-C14-C15 -178°; O11-C12-N17-C18 -155°", "relative_energy_kj_per_mol": 14.2}
{"conformer": "5", "shape": "N9-C10-O11-C12 -47°; C10-O11-C12-C13 -37°; O11-C12-C14-C15 66°; O11-C12-N17-C18 -145°", "relative_energy_kj_per_mol": 16.1}

C#C[C@H]1S[C@H]2CCCN[C@@]2(O[C@](C)(C(C)C)n2ccnc2)S1

{"conformer": "1", "shape": "N9-C10-O11-C12 80°; C10-O11-C12-C13 -43°; O11-C12-C14-C15 64°; O11-C12-N17-C18 -134°; S4 on C5 equatorial; O11 on C10 equatorial; S22 on C10 axial", "relative_energy_kj_per_mol": 0.0}
{"conformer": "2", "shape": "N9-C10-O11-C12 77°; C10-O11-C12-C13 -42°; O11-C12-C14-C15 -54°; O11-C12-N17-C18 -140°; S4 on C5 equatorial; O11 on C10 equatorial; S22 on C10 axial", "relative_energy_kj_per_mol": 5.9}
{"conformer": "3", "shape": "N9-C10-O11-C12 81°; C10-O11-C12-C13 -41°; O11-C12-C14-C15 -176°; O11-C12-N17-C18 -143°; S4 on C5 axial; O11 on C10 axial; S22 on C10 equatorial", "relative_energy_kj_per_mol": 9.6}
{"conformer": "4", "shape": "N9-C10-O11-C12 75°; C10-O11-C12-C13 -42°; O11-C12-C14-C15 -59°; O11-C12-N17-C18 -152°; S4 on C5 axial; O11 on C10 axial; S22 on C10 equatorial", "relative_energy_kj_per_mol": 13.5}

O=C(OCS)c1cccc(Br)c1

{"conformer": "1", "shape": "O1-C2-O3-C4 -2°; C2-O3-C4-S5 -77°; O3-C4-S5-H15 80°; O1-C2-C6-C7 -1°", "relative_energy_kj_per_mol": 0.0}
{"conformer": "2", "shape": "O1-C2-O3-C4 1°; C2-O3-C4-S5 78°; O3-C4-S5-H15 -79°; O1-C2-C6-C7 -178°", "relative_energy_kj_per_mol": 0.3}
{"conformer": "3", "shape": "O1-C2-O3-C4 0°; C2-O3-C4-S5 -177°; O3-C4-S5-H15 -75°; O1-C2-C6-C7 -1°", "relative_energy_kj_per_mol": 8.8}
{"conformer": "4", "shape": "O1-C2-O3-C4 0°; C2-O3-C4-S5 178°; O3-C4-S5-H15 75°; O1-C2-C6-C7 -178°", "relative_energy_kj_per_mol": 9.1}

CCc1ccnc(C2CC2)c1

{"conformer": "1", "shape": "C1-C2-C3-C4 -88°; N6-C7-C8-C9 -34°", "relative_energy_kj_per_mol": 0.0}
{"conformer": "2", "shape": "C1-C2-C3-C4 -78°; N6-C7-C8-C9 -35°", "relative_energy_kj_per_mol": 0.1}
{"conformer": "3", "shape": "C1-C2-C3-C4 -90°; N6-C7-C8-C9 145°", "relative_energy_kj_per_mol": 7.4}